# Calculated conformers (isolated molecules, atoms numbered as in the SMILES, hydrogens last, machine-learned potential, ±0.1 kcal/mol)

## C=C[C@@H]1CCc2cc([C@@H](C)[C@@H]3NCO[C@H]3S(N)(=O)=O)ccc2C1

| conformer | shape | relative energy (kcal/mol) |
| --- | --- | --- |
| 1 | C1-C2-C3-C4 4°; C7-C8-C9-C10 -70°; C8-C9-C11-N12 169°; O14-C15-S16-N17 -52°; C15-S16-N17-H42 59° | 0.00 |
| 2 | C1-C2-C3-C4 123°; C7-C8-C9-C10 114°; C8-C9-C11-N12 172°; O14-C15-S16-N17 -51°; C15-S16-N17-H42 57° | 0.34 |
| 3 | C1-C2-C3-C4 4°; C7-C8-C9-C10 143°; C8-C9-C11-N12 60°; O14-C15-S16-N17 -60°; C15-S16-N17-H42 98° | 2.55 |
| 4 | C1-C2-C3-C4 123°; C7-C8-C9-C10 127°; C8-C9-C11-N12 177°; O14-C15-S16-N17 -59°; C15-S16-N17-H42 96° | 3.59 |
| 5 | C1-C2-C3-C4 -23°; C7-C8-C9-C10 -37°; C8-C9-C11-N12 61°; O14-C15-S16-N17 -60°; C15-S16-N17-H42 95° | 4.01 |

## C=C[C@@H]1CCc2cc([C@@H](C)[C@H]3NCO[C@@H]3S(N)(=O)=O)ccc2C1

| conformer | shape | relative energy (kcal/mol) |
| --- | --- | --- |
| 1 | C1-C2-C3-C4 123°; C7-C8-C9-C10 137°; C8-C9-C11-N12 -60°; O14-C15-S16-N17 54°; C15-S16-N17-H42 -61° | 0.00 |
| 2 | C1-C2-C3-C4 4°; C7-C8-C9-C10 139°; C8-C9-C11-N12 -58°; O14-C15-S16-N17 62°; C15-S16-N17-H42 129° | 0.57 |
| 3 | C1-C2-C3-C4 4°; C7-C8-C9-C10 -43°; C8-C9-C11-N12 -59°; O14-C15-S16-N17 62°; C15-S16-N17-H42 128° | 0.65 |
| 4 | C1-C2-C3-C4 -120°; C7-C8-C9-C10 138°; C8-C9-C11-N12 -60°; O14-C15-S16-N17 -54°; C15-S16-N17-H42 -128° | 0.93 |
| 5 | C1-C2-C3-C4 -121°; C7-C8-C9-C10 -41°; C8-C9-C11-N12 -59°; O14-C15-S16-N17 -176°; C15-S16-N17-H42 117° | 2.48 |

## C=C[C@@H]1CCc2cc([C@@H](C)[C@H]3NCO[C@H]3S(N)(=O)=O)ccc2C1

| conformer | shape | relative energy (kcal/mol) |
| --- | --- | --- |
| 1 | C1-C2-C3-C4 119°; C7-C8-C9-C10 121°; C8-C9-C11-N12 51°; O14-C15-S16-N17 -48°; C15-S16-N17-H42 -74° | 0.00 |
| 2 | C1-C2-C3-C4 -121°; C7-C8-C9-C10 123°; C8-C9-C11-N12 51°; O14-C15-S16-N17 -53°; C15-S16-N17-H42 -137° | 0.46 |
| 3 | C1-C2-C3-C4 -23°; C7-C8-C9-C10 120°; C8-C9-C11-N12 52°; O14-C15-S16-N17 -48°; C15-S16-N17-H42 -74° | 1.46 |
| 4 | C1-C2-C3-C4 4°; C7-C8-C9-C10 -29°; C8-C9-C11-N12 174°; O14-C15-S16-N17 -49°; C15-S16-N17-H42 -75°; hydrogen bond N12-H···O18 2.29 Å | 2.37 |
| 5 | C1-C2-C3-C4 3°; C7-C8-C9-C10 118°; C8-C9-C11-N12 -42°; O14-C15-S16-N17 68°; C15-S16-N17-H42 -124° | 2.62 |